Computed conformers (gas phase, atoms numbered as in the SMILES, hydrogens last, machine-learned potential, ±0.1 kcal/mol)

CSC/C=C\CN(C)C

conformer  shape                                                                     ΔE (kcal/mol)
1          C1-S2-C3-C4 -66°; S2-C3-C4-C5 109°; C4-C5-C6-N7 118°; C5-C6-N7-C8 -70°    0.00
2          C1-S2-C3-C4 65°; S2-C3-C4-C5 -122°; C4-C5-C6-N7 140°; C5-C6-N7-C8 -68°    0.08
3          C1-S2-C3-C4 63°; S2-C3-C4-C5 -124°; C4-C5-C6-N7 74°; C5-C6-N7-C8 -175°    0.42
4          C1-S2-C3-C4 67°; S2-C3-C4-C5 -114°; C4-C5-C6-N7 -67°; C5-C6-N7-C8 175°    0.71
5          C1-S2-C3-C4 171°; S2-C3-C4-C5 104°; C4-C5-C6-N7 -125°; C5-C6-N7-C8 -170°  1.23

CSC/C=C\CN=[N+]=[N-]

conformer  shape                                                                   ΔE (kcal/mol)
1          C1-S2-C3-C4 68°; S2-C3-C4-C5 -109°; C4-C5-C6-N7 -104°; C5-C6-N7-N8 57°  0.00
2          C1-S2-C3-C4 -65°; S2-C3-C4-C5 126°; C4-C5-C6-N7 -128°; C5-C6-N7-N8 61°  0.05
3          C1-S2-C3-C4 68°; S2-C3-C4-C5 -107°; C4-C5-C6-N7 121°; C5-C6-N7-N8 175°  0.91
4          C1-S2-C3-C4 -67°; S2-C3-C4-C5 112°; C4-C5-C6-N7 89°; C5-C6-N7-N8 54°    1.15
5          C1-S2-C3-C4 -66°; S2-C3-C4-C5 108°; C4-C5-C6-N7 126°; C5-C6-N7-N8 173°  1.46

CSC/C=C\COC(C)=O

conformer  shape                                                                                        ΔE (kcal/mol)
1          C1-S2-C3-C4 66°; S2-C3-C4-C5 -137°; C4-C5-C6-O7 122°; C5-C6-O7-C8 -88°; C6-O7-C8-C9 176°     0.00
2          C1-S2-C3-C4 -67°; S2-C3-C4-C5 107°; C4-C5-C6-O7 -123°; C5-C6-O7-C8 -179°; C6-O7-C8-C9 179°   0.56
3          C1-S2-C3-C4 176°; S2-C3-C4-C5 84°; C4-C5-C6-O7 118°; C5-C6-O7-C8 -85°; C6-O7-C8-C9 176°      0.96
4          C1-S2-C3-C4 -67°; S2-C3-C4-C5 109°; C4-C5-C6-O7 109°; C5-C6-O7-C8 79°; C6-O7-C8-C9 -178°     0.98
5          C1-S2-C3-C4 67°; S2-C3-C4-C5 -106°; C4-C5-C6-O7 -123°; C5-C6-O7-C8 -179°; C6-O7-C8-C9 -180°  0.99

CSC/C=C/COO

conformer  shape                                                                                       ΔE (kcal/mol)
1          C1-S2-C3-C4 -64°; S2-C3-C4-C5 112°; C4-C5-C6-O7 121°; C5-C6-O7-O8 -65°; C6-O7-O8-H18 -119°  0.00
2          C1-S2-C3-C4 -62°; S2-C3-C4-C5 117°; C4-C5-C6-O7 123°; C5-C6-O7-O8 -70°; C6-O7-O8-H18 109°   0.35
3          C1-S2-C3-C4 -66°; S2-C3-C4-C5 112°; C4-C5-C6-O7 115°; C5-C6-O7-O8 172°; C6-O7-O8-H18 115°   0.58
4          C1-S2-C3-C4 67°; S2-C3-C4-C5 -112°; C4-C5-C6-O7 117°; C5-C6-O7-O8 172°; C6-O7-O8-H18 117°   0.89
5          C1-S2-C3-C4 67°; S2-C3-C4-C5 -112°; C4-C5-C6-O7 114°; C5-C6-O7-O8 70°; C6-O7-O8-H18 -117°   1.14

CSC/C=C\CS

conformer  shape                                                                    ΔE (kcal/mol)
1          C1-S2-C3-C4 64°; S2-C3-C4-C5 -117°; C4-C5-C6-S7 120°; C5-C6-S7-H17 -60°  0.00
2          C1-S2-C3-C4 -66°; S2-C3-C4-C5 110°; C4-C5-C6-S7 112°; C5-C6-S7-H17 -55°  0.11
3          C1-S2-C3-C4 -56°; S2-C3-C4-C5 -78°; C4-C5-C6-S7 105°; C5-C6-S7-H17 -66°  0.60
4          C1-S2-C3-C4 176°; S2-C3-C4-C5 88°; C4-C5-C6-S7 -105°; C5-C6-S7-H17 63°   0.75
5          C1-S2-C3-C4 67°; S2-C3-C4-C5 -112°; C4-C5-C6-S7 -98°; C5-C6-S7-H17 -55°  1.06

CSC/C=C/CS(C)(=O)=O

conformer  shape                                                                    ΔE (kcal/mol)
1          C1-S2-C3-C4 -74°; S2-C3-C4-C5 101°; C4-C5-C6-S7 101°; C5-C6-S7-C8 -70°   0.00
2          C1-S2-C3-C4 -67°; S2-C3-C4-C5 112°; C4-C5-C6-S7 -118°; C5-C6-S7-C8 65°   0.91
3          C1-S2-C3-C4 -62°; S2-C3-C4-C5 113°; C4-C5-C6-S7 105°; C5-C6-S7-C8 177°   0.95
4          C1-S2-C3-C4 62°; S2-C3-C4-C5 -115°; C4-C5-C6-S7 -100°; C5-C6-S7-C8 -63°  1.28
5          C1-S2-C3-C4 172°; S2-C3-C4-C5 112°; C4-C5-C6-S7 118°; C5-C6-S7-C8 -63°   1.89